Conformers (computed, gas phase, atoms numbered as in the SMILES, hydrogens last, ±0.004 eV)

O=C(O[C@H]1CS[C@H]2C[C@@H](CCO)NC[C@@H]12)c1nncs1

| conformer | shape | energy above the lowest (eV) |
| --- | --- | --- |
| 1 | O1-C2-O3-C4 1°; C2-O3-C4-C5 166°; C8-C9-C10-C11 59°; C9-C10-C11-O12 67°; C10-C11-O12-H32 -38°; hydrogen bond O12-H···N13 1.96 Å | 0.000 |
| 2 | O1-C2-O3-C4 0°; C2-O3-C4-C5 79°; C8-C9-C10-C11 59°; C9-C10-C11-O12 66°; C10-C11-O12-H32 -37°; hydrogen bond O12-H···N13 1.95 Å | 0.057 |
| 3 | O1-C2-O3-C4 0°; C2-O3-C4-C5 164°; C8-C9-C10-C11 -72°; C9-C10-C11-O12 -63°; C10-C11-O12-H32 -67° | 0.132 |

O=C(O[C@H]1CS[C@@H]2C[C@H](CCO)NC[C@@H]21)c1nncs1

| conformer | shape | energy above the lowest (eV) |
| --- | --- | --- |
| 1 | O1-C2-O3-C4 -2°; C2-O3-C4-C5 76°; C8-C9-C10-C11 63°; C9-C10-C11-O12 171°; C10-C11-O12-H32 175°; S6 on C7 equatorial; C10 on C9 equatorial; C4 on C15 axial | 0.000 |
| 2 | O1-C2-O3-C4 -2°; C2-O3-C4-C5 77°; C8-C9-C10-C11 175°; C9-C10-C11-O12 -177°; C10-C11-O12-H32 60°; S6 on C7 equatorial; C10 on C9 equatorial; C4 on C15 axial | 0.071 |
| 3 | O1-C2-O3-C4 -1°; C2-O3-C4-C5 77°; C8-C9-C10-C11 83°; C9-C10-C11-O12 -65°; C10-C11-O12-H32 -176°; S6 on C7 equatorial; C10 on C9 equatorial; C4 on C15 axial | 0.074 |
| 4 | O1-C2-O3-C4 0°; C2-O3-C4-C5 -65°; C8-C9-C10-C11 -180°; C9-C10-C11-O12 -56°; C10-C11-O12-H32 -174°; S6 on C7 equatorial; C10 on C9 equatorial; C4 on C15 axial | 0.129 |
| 5 | O1-C2-O3-C4 0°; C2-O3-C4-C5 145°; C8-C9-C10-C11 -73°; C9-C10-C11-O12 -72°; C10-C11-O12-H32 40°; hydrogen bond O12-H···N13 1.96 Å | 0.141 |

O=C(O[C@H]1CS[C@H]2CC[C@H]2C1)c1cnccn1

| conformer | shape | energy above the lowest (eV) |
| --- | --- | --- |
| 1 | O1-C2-O3-C4 0°; C2-O3-C4-C5 157°; O1-C2-C12-C13 -2°; O3 on C4 equatorial; C8 on C7 axial; C9 on C10 axial | 0.000 |
| 2 | O1-C2-O3-C4 0°; C2-O3-C4-C5 158°; O1-C2-C12-C13 180°; O3 on C4 equatorial; C8 on C7 axial; C9 on C10 axial | 0.048 |
| 3 | O1-C2-O3-C4 0°; C2-O3-C4-C5 80°; O1-C2-C12-C13 179°; O3 on C4 equatorial; C8 on C7 axial; C9 on C10 axial | 0.049 |
| 4 | O1-C2-O3-C4 -1°; C2-O3-C4-C5 78°; O1-C2-C12-C13 -3° | 0.100 |
| 5 | O1-C2-O3-C4 -1°; C2-O3-C4-C5 158°; O1-C2-C12-C13 0° | 0.109 |

O=C(O[C@H]1CS[C@H]2CC[C@@H]2C1)c1cnccn1

| conformer | shape | energy above the lowest (eV) |
| --- | --- | --- |
| 1 | O1-C2-O3-C4 -1°; C2-O3-C4-C5 77°; O1-C2-C12-C13 -1°; O3 on C4 axial; C8 on C7 equatorial; C9 on C10 equatorial | 0.000 |
| 2 | O1-C2-O3-C4 -1°; C2-O3-C4-C5 152°; O1-C2-C12-C13 -3°; O3 on C4 axial; C8 on C7 equatorial; C9 on C10 equatorial | 0.037 |
| 3 | O1-C2-O3-C4 1°; C2-O3-C4-C5 76°; O1-C2-C12-C13 -170°; O3 on C4 axial; C8 on C7 equatorial; C9 on C10 equatorial | 0.038 |
| 4 | O1-C2-O3-C4 -1°; C2-O3-C4-C5 153°; O1-C2-C12-C13 178°; O3 on C4 axial; C8 on C7 equatorial; C9 on C10 equatorial | 0.046 |

O=C(O[C@H]1CS[C@@H]2CC[C@H]2C1)c1cnccn1

| conformer | shape | energy above the lowest (eV) |
| --- | --- | --- |
| 1 | O1-C2-O3-C4 1°; C2-O3-C4-C5 81°; O1-C2-C12-C13 2°; O3 on C4 equatorial; C8 on C7 equatorial; C9 on C10 equatorial | 0.000 |
| 2 | O1-C2-O3-C4 0°; C2-O3-C4-C5 80°; O1-C2-C12-C13 179°; O3 on C4 equatorial; C8 on C7 equatorial; C9 on C10 equatorial | 0.046 |
| 3 | O1-C2-O3-C4 -1°; C2-O3-C4-C5 154°; O1-C2-C12-C13 -178°; O3 on C4 equatorial; C8 on C7 equatorial; C9 on C10 equatorial | 0.052 |
| 4 | O1-C2-O3-C4 2°; C2-O3-C4-C5 -66°; O1-C2-C12-C13 2°; O3 on C4 equatorial; C8 on C7 equatorial; C9 on C10 equatorial | 0.096 |
| 5 | O1-C2-O3-C4 2°; C2-O3-C4-C5 -66°; O1-C2-C12-C13 -177°; O3 on C4 equatorial; C8 on C7 equatorial; C9 on C10 equatorial | 0.135 |

O=C(O[C@H]1CS[C@@H]2CC[C@@H]2C1)c1cnccn1

| conformer | shape | energy above the lowest (eV) |
| --- | --- | --- |
| 1 | O1-C2-O3-C4 0°; C2-O3-C4-C5 157°; O1-C2-C12-C13 -1°; O3 on C4 equatorial; C8 on C7 axial; C9 on C10 axial | 0.000 |
| 2 | O1-C2-O3-C4 2°; C2-O3-C4-C5 73°; O1-C2-C12-C13 1°; O3 on C4 axial; C8 on C7 axial; C9 on C10 axial | 0.020 |
| 3 | O1-C2-O3-C4 1°; C2-O3-C4-C5 71°; O1-C2-C12-C13 -8°; O3 on C4 axial; C8 on C7 axial; C9 on C10 axial | 0.021 |
| 4 | O1-C2-O3-C4 0°; C2-O3-C4-C5 81°; O1-C2-C12-C13 179°; O3 on C4 equatorial; C8 on C7 axial; C9 on C10 axial | 0.043 |
| 5 | O1-C2-O3-C4 0°; C2-O3-C4-C5 158°; O1-C2-C12-C13 -178°; O3 on C4 equatorial; C8 on C7 axial; C9 on C10 axial | 0.048 |